Bonds broken and formed (computed, isolated molecules, 298.15 K, bond dissociation enthalpies in kJ/mol, ±2 kJ/mol):

C#CCC1NC1C(=C)C + chloromethane (CCl) → methane (C) + C#CCC1NC1C(=C)CCl
Broken: H-C in C#CCC1NC1C(=C)C 372, C-Cl in chloromethane (CCl) 350
Formed: H-C in methane (C) 438, C-Cl in C#CCC1NC1C(=C)CCl 301
ΔH = 722 - 739 = -17 kJ/mol